## Heats of reaction (computed, isolated molecules, 298.15 K, machine-learned potential, ±0.9 kcal/mol)

reaction: type | heat of reaction (kcal/mol)
- O=C(O)C=Cc1ccc([N+](=O)[O-])cc1 + 1,3-butadiene, C=CC=C = O=C(O)C1CC=CCC1c1ccc([N+](=O)[O-])cc1: Diels-Alder reaction with 1,3-butadiene | -36.7